**Acidities of CC(C)N(O)c1conn1 (computed, isolated molecules, 298.15 K, ±0.5 kcal/mol)**

ion formed	atom	deprotonation enthalpy (kcal/mol)
CC(C)N([O-])c1conn1	O	354.2